## Conformers of O=S(=O)(Nc1cccnc1)C1CCCCC1, computed (gas phase, atoms numbered as in the SMILES, hydrogens last, ±0.004 eV)

conformer	shape	relative energy (eV)
1	O1-S2-N4-C5 -60°; S2-N4-C5-C6 51°; O1-S2-C11-C12 173°; S2 on C11 equatorial	0.000
2	O1-S2-N4-C5 -62°; S2-N4-C5-C6 -134°; O1-S2-C11-C12 -62°; S2 on C11 equatorial	0.054
3	O1-S2-N4-C5 174°; S2-N4-C5-C6 -47°; O1-S2-C11-C12 175°; S2 on C11 equatorial	0.054
4	O1-S2-N4-C5 51°; S2-N4-C5-C6 130°; O1-S2-C11-C12 -170°; S2 on C11 equatorial	0.086
5	O1-S2-N4-C5 137°; S2-N4-C5-C6 -145°; O1-S2-C11-C12 175°; S2 on C11 equatorial	0.113